## Computed proton affinities (gas phase, 298.15 K, ±0.5 kcal/mol)

### CP(C)C(=O)C=CCO

| ion formed | atom | proton affinity (kcal/mol) |
| --- | --- | --- |
| C[PH+](C)C(=O)C=CCO | P | 222.8 |
| CP(C)C(=[OH+])C=CCO | O | 211.8 |

### CP(C)C(O)C=CC=O

| ion formed | atom | proton affinity (kcal/mol) |
| --- | --- | --- |
| C[PH+](C)C(O)C=CC=O | P | 226.0 |
| CP(C)C(O)C=CC=[OH+] | O | 209.6 |

### CS(=O)C(=O)C=CCO

| ion formed | atom | proton affinity (kcal/mol) |
| --- | --- | --- |
| CS(=[OH+])C(=O)C=CCO | O | 215.3 |
| CS(=O)C(=[OH+])C=CCO | O | 199.6 |

### CSC(=O)C=CCO

| ion formed | atom | proton affinity (kcal/mol) |
| --- | --- | --- |
| CSC(=[OH+])C=CCO | O | 206.1 |
| C[SH+]C(=O)C=CCO | S | 189.2 |

### CSC(O)C=CC=O

| ion formed | atom | proton affinity (kcal/mol) |
| --- | --- | --- |
| CSC(O)C=CC=[OH+] | O | 204.0 |
| C[SH+]C(O)C=CC=O | S | 194.6 |

### N#CC(=O)C=CCO

| ion formed | atom | proton affinity (kcal/mol) |
| --- | --- | --- |
| N#CC(=[OH+])C=CCO | O | 190.8 |
| [NH+]#CC(=O)C=CCO | N | 182.6 |